Isomers, computed (gas phase, 298.15 K):

**C9H7F3OS (±0.6 kcal/mol)**

isomer: enthalpy above the lowest of these (kcal/mol)
FC(F)(F)c1ccc([C@H]2O[C@H]2S)cc1: 30.9
C=C(/C=C/c1cccs1)OC(F)(F)F: 30.3
OCC(=S)c1ccc(C(F)(F)F)cc1: 16.4
O=C(CC(F)(F)F)c1cccc(S)c1: 4.2
O=C(S)Cc1ccc(C(F)(F)F)cc1: 0.0

**C12H14N2 (±0.2 kcal/mol)**

Cc1ccc(/C=C\N(C)CC#N)cc1: 3.2
Cc1ccc(/C=C/N(C)CC#N)cc1: 0.0

**C6H11FO (±0.4 kcal/mol)**

CC(C)[C@H]1O[C@@H]1CF: 34.0
CC(C)(C)[C@H]1O[C@@H]1F: 27.4
CO[C@H]1CCC[C@@H]1F: 19.1
OC[C@H]1CCC[C@@H]1F: 9.9
O[C@H]1CCC[C@@H](F)C1: 2.0
O[C@@H]1CC[C@@H](F)CC1: 1.8
O[C@H]1CCCC[C@@H]1F: 1.1
CC(=O)CC(C)(C)F: 0.0